Conformers, computed (gas phase, atoms numbered as in the SMILES, hydrogens last, from a machine-learned potential, ±0.004 eV):

**COC(=O)COC(=O)c1cccc(C)c1**

conformer,shape,energy above the lowest (eV)
1,C1-O2-C3-O4 -1°; O2-C3-C5-O6 -174°; C3-C5-O6-C7 73°; C5-O6-C7-O8 5°; O6-C7-C9-C10 2°,0.000
2,C1-O2-C3-O4 0°; O2-C3-C5-O6 175°; C3-C5-O6-C7 -74°; C5-O6-C7-O8 -4°; O6-C7-C9-C10 -4°,0.001
3,C1-O2-C3-O4 0°; O2-C3-C5-O6 174°; C3-C5-O6-C7 -74°; C5-O6-C7-O8 -3°; O6-C7-C9-C10 175°,0.003
4,C1-O2-C3-O4 -3°; O2-C3-C5-O6 -11°; C3-C5-O6-C7 -71°; C5-O6-C7-O8 -2°; O6-C7-C9-C10 -3°,0.019
5,C1-O2-C3-O4 -4°; O2-C3-C5-O6 -15°; C3-C5-O6-C7 -69°; C5-O6-C7-O8 -1°; O6-C7-C9-C10 177°,0.022

**COC(=O)COC(=O)c1cccc(C2CC2)c1**

conformer,shape,energy above the lowest (eV)
1,C1-O2-C3-O4 0°; O2-C3-C5-O6 -174°; C3-C5-O6-C7 74°; C5-O6-C7-O8 4°; O6-C7-C9-C10 5°,0.000
2,C1-O2-C3-O4 -3°; O2-C3-C5-O6 -14°; C3-C5-O6-C7 -70°; C5-O6-C7-O8 -1°; O6-C7-C9-C10 -3°,0.018
3,C1-O2-C3-O4 1°; O2-C3-C5-O6 174°; C3-C5-O6-C7 -72°; C5-O6-C7-O8 -4°; O6-C7-C9-C10 -1°,0.052
4,C1-O2-C3-O4 -1°; O2-C3-C5-O6 -174°; C3-C5-O6-C7 73°; C5-O6-C7-O8 4°; O6-C7-C9-C10 -179°,0.052
5,C1-O2-C3-O4 0°; O2-C3-C5-O6 180°; C3-C5-O6-C7 180°; C5-O6-C7-O8 0°; O6-C7-C9-C10 0°,0.057

**COC(=O)COC(=O)c1cccc(CO)c1**

conformer,shape,energy above the lowest (eV)
1,C1-O2-C3-O4 -1°; O2-C3-C5-O6 -175°; C3-C5-O6-C7 73°; C5-O6-C7-O8 6°; O6-C7-C9-C10 4°,0.000
2,C1-O2-C3-O4 0°; O2-C3-C5-O6 -175°; C3-C5-O6-C7 74°; C5-O6-C7-O8 5°; O6-C7-C9-C10 2°,0.002
3,C1-O2-C3-O4 -1°; O2-C3-C5-O6 -175°; C3-C5-O6-C7 73°; C5-O6-C7-O8 4°; O6-C7-C9-C10 -178°,0.007
4,C1-O2-C3-O4 3°; O2-C3-C5-O6 11°; C3-C5-O6-C7 70°; C5-O6-C7-O8 3°; O6-C7-C9-C10 4°,0.024
5,C1-O2-C3-O4 0°; O2-C3-C5-O6 172°; C3-C5-O6-C7 -72°; C5-O6-C7-O8 -4°; O6-C7-C9-C10 -3°,0.031

**COC(=O)COC(=O)c1cccc(F)c1**

conformer,shape,energy above the lowest (eV)
1,C1-O2-C3-O4 0°; O2-C3-C5-O6 175°; C3-C5-O6-C7 -74°; C5-O6-C7-O8 -4°; O6-C7-C9-C10 -5°,0.000
2,C1-O2-C3-O4 4°; O2-C3-C5-O6 12°; C3-C5-O6-C7 70°; C5-O6-C7-O8 2°; O6-C7-C9-C10 2°,0.023
3,C1-O2-C3-O4 0°; O2-C3-C5-O6 -180°; C3-C5-O6-C7 -179°; C5-O6-C7-O8 0°; O6-C7-C9-C10 -1°,0.056
4,C1-O2-C3-O4 0°; O2-C3-C5-O6 15°; C3-C5-O6-C7 -171°; C5-O6-C7-O8 0°; O6-C7-C9-C10 0°,0.093

**COC(=O)COC(=O)c1cccc(N(C)C)c1**

conformer,shape,energy above the lowest (eV)
1,C1-O2-C3-O4 0°; O2-C3-C5-O6 174°; C3-C5-O6-C7 -74°; C5-O6-C7-O8 -4°; O6-C7-C9-C10 -6°,0.000
2,C1-O2-C3-O4 0°; O2-C3-C5-O6 172°; C3-C5-O6-C7 -74°; C5-O6-C7-O8 -4°; O6-C7-C9-C10 174°,0.011
3,C1-O2-C3-O4 0°; O2-C3-C5-O6 -174°; C3-C5-O6-C7 74°; C5-O6-C7-O8 5°; O6-C7-C9-C10 -174°,0.011
4,C1-O2-C3-O4 3°; O2-C3-C5-O6 14°; C3-C5-O6-C7 70°; C5-O6-C7-O8 1°; O6-C7-C9-C10 5°,0.016
5,C1-O2-C3-O4 -4°; O2-C3-C5-O6 -15°; C3-C5-O6-C7 -69°; C5-O6-C7-O8 -2°; O6-C7-C9-C10 176°,0.028

**COC(=O)COC(=O)c1cccc(N)c1**

conformer,shape,energy above the lowest (eV)
1,C1-O2-C3-O4 0°; O2-C3-C5-O6 174°; C3-C5-O6-C7 -74°; C5-O6-C7-O8 -4°; O6-C7-C9-C10 -5°,0.000
2,C1-O2-C3-O4 -1°; O2-C3-C5-O6 -174°; C3-C5-O6-C7 73°; C5-O6-C7-O8 5°; O6-C7-C9-C10 2°,0.004
3,C1-O2-C3-O4 0°; O2-C3-C5-O6 -173°; C3-C5-O6-C7 74°; C5-O6-C7-O8 3°; O6-C7-C9-C10 -175°,0.008
4,C1-O2-C3-O4 3°; O2-C3-C5-O6 15°; C3-C5-O6-C7 69°; C5-O6-C7-O8 2°; O6-C7-C9-C10 1°,0.018
5,C1-O2-C3-O4 3°; O2-C3-C5-O6 15°; C3-C5-O6-C7 69°; C5-O6-C7-O8 2°; O6-C7-C9-C10 -175°,0.028